Conformers (computed, gas phase, atoms numbered as in the SMILES, hydrogens last, machine-learned potential, ±0.1 kcal/mol)

CC(=O)c1cccc(C#C[C@@H]2CNCS[C@@H]2C=O)c1:

conformer  shape                                                                              relative energy (kcal/mol)
1          C1-C2-C4-C5 -178°; S15-C16-C17-O18 -105°; C10 on C11 equatorial; C17 on C16 axial  0.00
2          C1-C2-C4-C5 -2°; S15-C16-C17-O18 -106°; C10 on C11 equatorial; C17 on C16 axial    0.03
3          C1-C2-C4-C5 0°; S15-C16-C17-O18 -142°; C10 on C11 axial; C17 on C16 equatorial     1.58
4          C1-C2-C4-C5 -179°; S15-C16-C17-O18 121°; C10 on C11 equatorial; C17 on C16 axial   1.67
5          C1-C2-C4-C5 -180°; S15-C16-C17-O18 144°; C10 on C11 axial; C17 on C16 equatorial   1.75

CC(=O)c1cccc(C#C[C@@H]2CNCS[C@H]2C=O)c1:

conformer  shape                                                                        relative energy (kcal/mol)
1          C1-C2-C4-C5 -179°; S15-C16-C17-O18 120°; C10 on C11 axial; C17 on C16 axial  0.00
2          C1-C2-C4-C5 180°; S15-C16-C17-O18 120°; C10 on C11 axial; C17 on C16 axial   0.00
3          C1-C2-C4-C5 180°; S15-C16-C17-O18 121°; C10 on C11 axial; C17 on C16 axial   0.12
4          C1-C2-C4-C5 1°; S15-C16-C17-O18 120°; C10 on C11 axial; C17 on C16 axial     0.19
5          C1-C2-C4-C5 -1°; S15-C16-C17-O18 119°; C10 on C11 axial; C17 on C16 axial    0.19

O=C[C@@H]([SiH3])/C=C/Oc1ccccc1:

conformer  shape                                                                       relative energy (kcal/mol)
1          O1-C2-C3-Si4 -101°; C2-C3-C5-C6 144°; C5-C6-O7-C8 -149°; C6-O7-C8-C9 -155°  0.00
2          O1-C2-C3-Si4 -98°; C2-C3-C5-C6 -27°; C5-C6-O7-C8 151°; C6-O7-C8-C9 -26°     0.17
3          O1-C2-C3-Si4 89°; C2-C3-C5-C6 125°; C5-C6-O7-C8 147°; C6-O7-C8-C9 -28°      0.41
4          O1-C2-C3-Si4 -106°; C2-C3-C5-C6 132°; C5-C6-O7-C8 4°; C6-O7-C8-C9 70°       0.42
5          O1-C2-C3-Si4 0°; C2-C3-C5-C6 116°; C5-C6-O7-C8 2°; C6-O7-C8-C9 86°          1.49

O=C(O)[C@@H]1O[C@@H]1CO:

conformer  shape                                                                                                     relative energy (kcal/mol)
1          O1-C2-O3-H9 -4°; O1-C2-C4-O5 161°; O5-C6-C7-O8 -40°; C6-C7-O8-H14 50°                                     0.00
2          O1-C2-O3-H9 -178°; O1-C2-C4-O5 169°; O5-C6-C7-O8 -157°; C6-C7-O8-H14 69°; hydrogen bond O3-H···O5 2.05 Å  0.14
3          O1-C2-O3-H9 1°; O1-C2-C4-O5 23°; O5-C6-C7-O8 5°; C6-C7-O8-H14 -59°; hydrogen bond O8-H···O1 2.01 Å        0.41
4          O1-C2-O3-H9 178°; O1-C2-C4-O5 178°; O5-C6-C7-O8 85°; C6-C7-O8-H14 179°; hydrogen bond O3-H···O5 2.02 Å    0.89
5          O1-C2-O3-H9 2°; O1-C2-C4-O5 16°; O5-C6-C7-O8 -161°; C6-C7-O8-H14 -76°                                     1.26

14
O=C(O)[C@@H]1O[C@@H]1CO conformer 1, 0.00 kcal/mol
O -1.906 1.154 -0.929
C -1.075 0.303 -1.097
O -1.346 -0.944 -1.506
C 0.391 0.586 -0.967
O 1.300 -0.492 -0.764
C 1.122 0.459 0.294
C 0.503 -0.085 1.550
O -0.538 -0.991 1.282
H -2.308 -1.003 -1.563
H 0.723 1.341 -1.670
H 1.969 1.121 0.443
H 1.292 -0.549 2.151
H 0.077 0.735 2.127
H -0.202 -1.634 0.649

14
O=C(O)[C@@H]1O[C@@H]1CO conformer 2, 0.14 kcal/mol
O 2.385 -0.554 0.226
C 1.600 0.335 0.047
O 1.551 1.428 0.816
C 0.574 0.289 -1.049
O -0.435 1.302 -0.988
C -0.810 -0.060 -0.720
C -1.210 -0.421 0.685
O -1.035 -1.808 0.892
H 0.823 1.977 0.487
H 0.965 0.061 -2.031
H -1.403 -0.513 -1.505
H -0.646 0.176 1.407
H -2.268 -0.217 0.833
H -0.092 -1.996 0.898

14
O=C(O)[C@@H]1O[C@@H]1CO conformer 3, 0.41 kcal/mol
O -1.002 -0.777 -1.345
C 0.019 -0.151 -1.471
O 0.312 0.569 -2.564
C 1.102 -0.040 -0.453
O 1.161 -1.094 0.493
C 0.734 0.172 0.963
C -0.707 0.296 1.450
O -1.403 -0.918 1.470
H -0.436 0.477 -3.167
H 2.051 0.323 -0.824
H 1.478 0.692 1.558
H -0.686 0.658 2.476
H -1.223 1.051 0.845
H -1.401 -1.258 0.568

14
O=C(O)[C@@H]1O[C@@H]1CO conformer 4, 0.89 kcal/mol
O -2.616 -0.759 -0.711
C -1.768 -0.619 0.123
O -1.931 0.150 1.208
C -0.428 -1.294 0.034
O 0.481 -0.987 1.095
C 0.789 -0.519 -0.227
C 0.773 0.953 -0.479
O 2.044 1.448 -0.098
H -1.122 0.068 1.737
H -0.470 -2.329 -0.277
H 1.623 -1.044 -0.679
H 0.587 1.111 -1.546
H -0.030 1.430 0.085
H 2.069 2.391 -0.265